## Bonds broken and formed (calculated, isolated molecules, 298.15 K, bond dissociation enthalpies in kJ/mol, machine-learned potential, ±2 kJ/mol)

CP(C)c1ccncc1 + ClCl -> Cl + CP(C)c1ccncc1Cl; broken H-C in CP(C)c1ccncc1 468.1, Cl-Cl in ClCl 242.0; formed H-Cl in Cl 431.1, C-Cl in CP(C)c1ccncc1Cl 401.0; ΔH 710.1 - 832.1 = -122.0 kJ/mol